Reaction enthalpies from bond strengths, computed (isolated molecules, 298.15 K, bond dissociation enthalpies in kJ/mol, machine-learned potential, ±2 kJ/mol):

CC(C)(C)CC(F)CO + chloromethane (CCl) -> CCC(F)CO + CC(C)(C)Cl
Broken: C-C in CC(C)(C)CC(F)CO 361, C-Cl in chloromethane (CCl) 350
Formed: C-C in CCC(F)CO 380, C-Cl in CC(C)(C)Cl 357
ΔH = 711 - 737 = -26 kJ/mol